# Bonds broken and formed, calculated (gas phase, 298.15 K, bond dissociation enthalpies in kJ/mol, machine-learned potential, ±2 kJ/mol)

O=C(CF)CCC(=O)c1cccs1 + hydrogen fluoride (F) → O=C(CF)CCF + 2-formylthiophene (O=Cc1cccs1)
Broken: C-C in O=C(CF)CCC(=O)c1cccs1 359.1, F-H in hydrogen fluoride (F) 570.3
Formed: C-F in O=C(CF)CCF 467.8, C-H in 2-formylthiophene (O=Cc1cccs1) 377.6
ΔH = 929.4 - 845.4 = 84.0 kJ/mol